Bond strengths of OCc1cccc(OCS)c1 (calculated, gas phase, 298.15 K, from a machine-learned potential, ±0.02 eV)

| bond | radicals formed | bond dissociation enthalpy (eV) |
| --- | --- | --- |
| C-O | [OH] (hydroxyl radical) + [CH2]c1cccc(OCS)c1 | 3.536 |
| C-C | [CH2]O + SCOc1c[c]ccc1 | 4.309 |
| C-O | OCc1c[c]ccc1 + [O]CS | 4.362 |
| C-O | [O]c1cccc(CO)c1 + [CH2]S | 2.610 |
| C-S | [CH2]Oc1cccc(CO)c1 + [SH] (sulfanyl radical) | 3.136 |
| O-H | [O]Cc1cccc(OCS)c1 + [H] (hydrogen atom) | 4.552 |
| C-H | O[CH]c1cccc(OCS)c1 + [H] (hydrogen atom) | 3.645 |
| C-H | OCc1[c]ccc(OCS)c1 + [H] (hydrogen atom) | 4.932 |
| C-H | OCc1c[c]cc(OCS)c1 + [H] (hydrogen atom) | 4.888 |
| C-H | OCc1cc[c]c(OCS)c1 + [H] (hydrogen atom) | 4.873 |
| C-H | OCc1cccc(O[CH]S)c1 + [H] (hydrogen atom) | 4.081 |
| S-H | OCc1cccc(OC[S])c1 + [H] (hydrogen atom) | 3.769 |
| C-H | OCc1[c]c(OCS)ccc1 + [H] (hydrogen atom) | 4.880 |